**Calculated reaction energies (gas phase, 298.15 K, from a machine-learned potential, ±0.7 kcal/mol)**

reaction                                                         type                                heat of reaction (kcal/mol)  ΔG (kcal/mol)
CC(C)(C)CCCCS(C)(=O)=O + ClCl ⇌ CC(C)(C)CCC(Cl)CS(C)(=O)=O + Cl  chlorination of a saturated carbon  -30.1                        -28.8
CC(C)CCCCC#N + ClCl ⇌ CC(C)CC(Cl)CCC#N + Cl                      chlorination of a saturated carbon  -32.3                        -31.3
CC(C)CCCCC(C)(C)C + ClCl ⇌ CC(C)CCC(Cl)CC(C)(C)C + Cl            chlorination of a saturated carbon  -30.7                        -29.1